Computed proton affinities (isolated molecules, 298.15 K, from a machine-learned potential, ±2 kJ/mol)

CC(=O)Oc1ccc(S)s1:

ion formed	atom	proton affinity (kJ/mol)
CC(=[OH+])Oc1ccc(S)s1	O	809
CC(=O)Oc1ccc([SH2+])s1	S	787

CC(=O)c1ccc(C(C)(C)C)s1:

ion formed	atom	proton affinity (kJ/mol)
CC(=[OH+])c1ccc(C(C)(C)C)s1	O	899

CC(=O)c1ccc(C(C)C)s1:

ion formed	atom	proton affinity (kJ/mol)
CC(=[OH+])c1ccc(C(C)C)s1	O	896

CC(=O)c1ccc(C(N)=O)s1:

ion formed	atom	proton affinity (kJ/mol)
CC(=O)c1ccc(C(N)=[OH+])s1	O	874

CC(=O)c1ccc(C=O)s1:

ion formed	atom	proton affinity (kJ/mol)
CC(=O)c1ccc(C=[OH+])s1	O	837

CC(=O)c1ccc(N)s1:

ion formed	atom	proton affinity (kJ/mol)
CC(=[OH+])c1ccc(N)s1	O	935
CC(=O)c1ccc([NH3+])s1	N	843

CC(C)(C)c1ccc(C#N)s1:

ion formed	atom	proton affinity (kJ/mol)
CC(C)(C)c1ccc(C#[NH+])s1	N	834

CC(C)(C)c1ccc(C(=O)O)s1:

ion formed	atom	proton affinity (kJ/mol)
CC(C)(C)c1ccc(C(O)=[OH+])s1	O	854